## Computed effects of one substituent (isolated molecules)

### Length of the C-C bond

| substituent | molecule | length of the C-C bond (Å) |
| --- | --- | --- |
| chloro | NC#CCCl | 1.445 |
| H | CC#CN | 1.461 |
| carboxymethyl | NC#CCCC(=O)O | 1.462 |
| allyl | C=CCCC#CN | 1.464 |
| 4-pyridyl | NC#CCc1ccncc1 | 1.464 |
| 2-hydroxyethyl | NC#CCCCO | 1.467 |

### Length of the C-N bond

| substituent | molecule | length of the C-N bond (Å) |
| --- | --- | --- |
| bromo | O=S(=O)(NCBr)c1cccc(-c2ccccc2)c1 | 1.414 |
| fluoro | O=S(=O)(NCF)c1cccc(-c2ccccc2)c1 | 1.415 |
| chloro | O=S(=O)(NCCl)c1cccc(-c2ccccc2)c1 | 1.417 |
| hydroxy | O=S(=O)(NCO)c1cccc(-c2ccccc2)c1 | 1.454 |
| mercapto | O=S(=O)(NCS)c1cccc(-c2ccccc2)c1 | 1.456 |
| H | CNS(=O)(=O)c1cccc(-c2ccccc2)c1 | 1.459 |
| methyl | CCNS(=O)(=O)c1cccc(-c2ccccc2)c1 | 1.463 |
| amino | NCNS(=O)(=O)c1cccc(-c2ccccc2)c1 | 1.475 |

### Length of the C-Si bond

| substituent | molecule | length of the C-Si bond (Å) |
| --- | --- | --- |
| H | C[SiH2]CC(C)=O | 1.857 |
| isopropyl | CC(=O)C[SiH2]CC(C)C | 1.867 |
| ethyl | CCC[SiH2]CC(C)=O | 1.868 |
| 4-aminophenyl | CC(=O)C[SiH2]Cc1ccc(N)cc1 | 1.871 |
| fluoromethyl | CC(=O)C[SiH2]CCF | 1.875 |
| 4-(trifluoromethyl)phenyl | CC(=O)C[SiH2]Cc1ccc(C(F)(F)F)cc1 | 1.875 |
| 2-furyl | CC(=O)C[SiH2]Cc1ccco1 | 1.877 |